Calculated bond dissociation enthalpies (isolated molecules, 298.15 K, some bonds left out, from a machine-learned potential, ±1.8 kJ/mol)

OC1NCCS1:

| bond | radicals formed | bond dissociation enthalpy (kJ/mol) |
| --- | --- | --- |
| C-O | [OH] (hydroxyl radical) + [CH]1NCCS1 | 381 |
| C-H | OC1N[CH]CS1 + [H] (hydrogen atom) | 386 |
| C-H | OC1NC[CH]S1 + [H] (hydrogen atom) | 388 |
| C-H | O[C]1NCCS1 + [H] (hydrogen atom) | 389 |
| N-H | OC1[N]CCS1 + [H] (hydrogen atom) | 406 |

CC(C)COCS:

| bond | radicals formed | bond dissociation enthalpy (kJ/mol) |
| --- | --- | --- |
| C-S | [CH2]OCC(C)C + [SH] (sulfanyl radical) | 303 |
| C-O | CC(C)C[O] + [CH2]S | 336 |
| C-C | C[CH]C (isopropyl radical) + [CH2]OCS | 362 |
| C-O | [CH2]C(C)C + [O]CS | 363 |
| S-H | CC(C)COC[S] + [H] (hydrogen atom) | 364 |
| C-C | [CH3] (methyl radical) + C[CH]COCS | 375 |
| C-H | CC(C)CO[CH]S + [H] (hydrogen atom) | 394 |
| C-H | CC(C)[CH]OCS + [H] (hydrogen atom) | 403 |
| C-H | C[C](C)COCS + [H] (hydrogen atom) | 409 |
| C-H | [CH2]C(C)COCS + [H] (hydrogen atom) | 428 |

FCC=CC[SiH3]:

| bond | radicals formed | bond dissociation enthalpy (kJ/mol) |
| --- | --- | --- |
| C-Si | [CH2]C=CCF + [SiH3] | 303 |
| C-H | F[CH]C=CC[SiH3] + [H] (hydrogen atom) | 352 |
| C-H | FCC=C[CH][SiH3] + [H] (hydrogen atom) | 358 |
| Si-H | FCC=CC[SiH2] + [H] (hydrogen atom) | 386 |
| C-F | [F] (fluorine atom) + [CH2]C=CC[SiH3] | 404 |
| C-C | [CH]=CCF + [CH2][SiH3] | 418 |
| C-C | [CH2]F + [CH]=CC[SiH3] | 429 |
| C-H | FCC=[C]C[SiH3] + [H] (hydrogen atom) | 449 |
| C-H | FC[C]=CC[SiH3] + [H] (hydrogen atom) | 462 |

ONc1ncn[nH]1:

| bond | radicals formed | bond dissociation enthalpy (kJ/mol) |
| --- | --- | --- |
| N-O | [OH] (hydroxyl radical) + [NH]c1ncn[nH]1 | 204 |
| O-H | [O]Nc1ncn[nH]1 + [H] (hydrogen atom) | 311 |
| N-H | O[N]c1ncn[nH]1 + [H] (hydrogen atom) | 323 |
| C-N | [NH]O + [c]1ncn[nH]1 | 386 |
| N-H | ONC1=NC=N[N]1 + [H] (hydrogen atom) | 394 |
| C-H | ONc1n[c]n[nH]1 + [H] (hydrogen atom) | 496 |

COC(=O)CC#N:

| bond | radicals formed | bond dissociation enthalpy (kJ/mol) |
| --- | --- | --- |
| C-C | CO[C]=O + [CH2]C#N | 347 |
| C-O | [CH3] (methyl radical) + N#CCC([O])=O | 376 |
| C-H | COC(=O)[CH]C#N + [H] (hydrogen atom) | 380 |
| C-H | [CH2]OC(=O)CC#N + [H] (hydrogen atom) | 420 |
| C-O | C[O] (methoxy radical) + N#CC[C]=O | 423 |
| C-C | [CH2]C(=O)OC + [C]#N | 472 |

C=C(C)C(=O)OC:

| bond | radicals formed | bond dissociation enthalpy (kJ/mol) |
| --- | --- | --- |
| C-O | C=C(C)C([O])=O + [CH3] (methyl radical) | 364 |
| C-H | [CH2]C(=C)C(=O)OC + [H] (hydrogen atom) | 373 |
| C-H | [CH2]OC(=O)C(=C)C + [H] (hydrogen atom) | 414 |
| C-O | C=C(C)[C]=O + C[O] (methoxy radical) | 415 |
| C-C | C=[C]C + CO[C]=O | 430 |
| C-C | C=[C]C(=O)OC + [CH3] (methyl radical) | 433 |
| C-H | [CH]=C(C)C(=O)OC + [H] (hydrogen atom) | 469 |

OCCOCCCl:

| bond | radicals formed | bond dissociation enthalpy (kJ/mol) |
| --- | --- | --- |
| C-Cl | [CH2]COCCO + [Cl] (chlorine atom) | 354 |
| C-C | [CH2]OCCO + [CH2]Cl | 356 |
| C-O | [O]CCO + [CH2]CCl | 357 |
| C-C | [CH2]O + [CH2]OCCCl | 357 |
| C-O | [CH2]CO + [O]CCCl | 365 |
| C-H | OCCO[CH]CCl + [H] (hydrogen atom) | 383 |
| C-H | O[CH]COCCCl + [H] (hydrogen atom) | 398 |
| C-O | [OH] (hydroxyl radical) + [CH2]COCCCl | 401 |
| C-H | OC[CH]OCCCl + [H] (hydrogen atom) | 403 |
| C-H | OCCOC[CH]Cl + [H] (hydrogen atom) | 412 |
| O-H | [O]CCOCCCl + [H] (hydrogen atom) | 447 |

NCNC(=O)C(N)F:

| bond | radicals formed | bond dissociation enthalpy (kJ/mol) |
| --- | --- | --- |
| C-N | [NH2] (amino radical) + [CH2]NC(=O)C(N)F | 347 |
| C-C | NCN[C]=O + N[CH]F | 360 |
| C-H | NCNC(=O)[C](N)F + [H] (hydrogen atom) | 370 |
| C-N | NCNC(=O)[CH]F + [NH2] (amino radical) | 370 |
| C-H | N[CH]NC(=O)C(N)F + [H] (hydrogen atom) | 392 |
| C-N | [CH2]N + [NH]C(=O)C(N)F | 395 |
| C-N | [NH]CN + NC(F)[C]=O | 416 |
| N-H | [NH]C(F)C(=O)NCN + [H] (hydrogen atom) | 426 |
| N-H | [NH]CNC(=O)C(N)F + [H] (hydrogen atom) | 429 |
| C-F | N[CH]C(=O)NCN + [F] (fluorine atom) | 437 |
| N-H | NC[N]C(=O)C(N)F + [H] (hydrogen atom) | 458 |